## Vibrations of CS(=O)(=O)/C=C/[C@H]1C[C@H]1C=O, C7H10O3S, computed (isolated molecules, harmonic)

Vibrational wavenumbers, cm⁻¹: 27, 69, 85, 117, 132, 206, 223, 241, 277, 301, 314, 359, 416, 498, 519, 534, 702, 746, 776, 801, 824, 859, 892, 939, 975, 979, 1004, 1017, 1046, 1092, 1103, 1132, 1165, 1178, 1224, 1258, 1311, 1352, 1379, 1391, 1416, 1428, 1461, 1463, 1486, 1683, 1764, 2951, 3059, 3150, 3164, 3173, 3176, 3185, 3188, 3191, 3253
Zero-point energy: 429 kJ/mol
Entropy at 298.15 K (vibrations below 60 cm^-1 counted as 60): 449.6 J/(mol K)
Rotational constants (GHz): 2.047, 0.475, 0.439